**Conformers of O=S(=O)(Nc1ccn[nH]1)[C@H]1C[C@@H]2CCSC[C@H]2C1 (calculated, gas phase, atoms numbered as in the SMILES, hydrogens last, ±0.004 eV)**

conformer: shape | energy above the lowest (eV)
- 1: O1-S2-N4-C5 -175°; S2-N4-C5-C6 130°; O1-S2-C10-C11 -65°; C11 on C12 equatorial; C18 on C17 equatorial; hydrogen bond N9-H···O3 2.28 Å | 0.000
- 2: O1-S2-N4-C5 -55°; S2-N4-C5-C6 -130°; O1-S2-C10-C11 -179°; C11 on C12 equatorial; C18 on C17 equatorial; hydrogen bond N9-H···O1 2.29 Å | 0.008
- 3: O1-S2-N4-C5 173°; S2-N4-C5-C6 -129°; O1-S2-C10-C11 -46°; C11 on C12 equatorial; C18 on C17 equatorial; hydrogen bond N9-H···O3 2.29 Å | 0.009